Conformers (computed, isolated molecules, atoms numbered as in the SMILES, hydrogens last, ±0.4 kJ/mol)

Cc1nc(C)c([C@H](C)c2cc[nH]c2)c(CCO)n1:

conformer,shape,ΔE (kJ/mol)
1,C4-C6-C7-C8 -117°; C6-C7-C9-C10 154°; C6-C14-C15-C16 147°; C14-C15-C16-O17 71°; C15-C16-O17-H37 -55°; hydrogen bond O17-H···N18 2.01 Å,0.0
2,C4-C6-C7-C8 64°; C6-C7-C9-C10 -40°; C6-C14-C15-C16 -171°; C14-C15-C16-O17 -66°; C15-C16-O17-H37 65°; hydrogen bond O17-H···N18 2.07 Å,0.6
3,C4-C6-C7-C8 -105°; C6-C7-C9-C10 -39°; C6-C14-C15-C16 -125°; C14-C15-C16-O17 -70°; C15-C16-O17-H37 42°; hydrogen bond O17-H···N18 1.99 Å,0.8
4,C4-C6-C7-C8 -100°; C6-C7-C9-C10 -48°; C6-C14-C15-C16 178°; C14-C15-C16-O17 64°; C15-C16-O17-H37 -66°; hydrogen bond O17-H···N18 2.10 Å,1.4
5,C4-C6-C7-C8 -125°; C6-C7-C9-C10 173°; C6-C14-C15-C16 160°; C14-C15-C16-O17 -56°; C15-C16-O17-H37 72°; hydrogen bond O17-H···N18 2.20 Å,5.0

Cc1nc(C)c(CNO)c(SCN)n1:

conformer,shape,ΔE (kJ/mol)
1,C4-C6-C7-N8 -87°; C6-C7-N8-O9 -170°; C7-N8-O9-H24 -127°; C6-C10-S11-C12 -177°; C10-S11-C12-N13 -71°,0.0
2,C4-C6-C7-N8 -88°; C6-C7-N8-O9 -170°; C7-N8-O9-H24 -127°; C6-C10-S11-C12 -179°; C10-S11-C12-N13 70°,0.5
3,C4-C6-C7-N8 -105°; C6-C7-N8-O9 76°; C7-N8-O9-H24 -124°; C6-C10-S11-C12 170°; C10-S11-C12-N13 74°,2.8
4,C4-C6-C7-N8 102°; C6-C7-N8-O9 -57°; C7-N8-O9-H24 -128°; C6-C10-S11-C12 179°; C10-S11-C12-N13 -179°,11.6

Cc1nc(C)c(S(=O)(=O)c2cccnc2CO/C=N\OP(C)C)s1:

conformer,shape,ΔE (kJ/mol)
1,C4-C6-S7-O8 -178°; C6-S7-C10-C11 -105°; N14-C15-C16-O17 29°; C15-C16-O17-C18 -82°; C16-O17-C18-N19 176°,0.0
2,C4-C6-S7-O8 -56°; C6-S7-C10-C11 -119°; N14-C15-C16-O17 -96°; C15-C16-O17-C18 -140°; C16-O17-C18-N19 -36°,0.9
3,C4-C6-S7-O8 -129°; C6-S7-C10-C11 114°; N14-C15-C16-O17 -1°; C15-C16-O17-C18 -68°; C16-O17-C18-N19 -63°,1.6
4,C4-C6-S7-O8 -175°; C6-S7-C10-C11 -102°; N14-C15-C16-O17 -89°; C15-C16-O17-C18 -141°; C16-O17-C18-N19 -171°,6.2

Cc1nc(C=O)c(CNc2cc[nH]c2)cc1O[C@H](C)S:

conformer,shape,ΔE (kJ/mol)
1,N3-C4-C5-O6 -178°; C4-C7-C8-N9 179°; C7-C8-N9-C10 -81°; C8-N9-C10-C11 -169°; C15-C16-O17-C18 7°,0.0
2,N3-C4-C5-O6 -168°; C4-C7-C8-N9 -77°; C7-C8-N9-C10 -55°; C8-N9-C10-C11 -62°; C15-C16-O17-C18 -3°; hydrogen bond N9-H···O6 2.27 Å,3.0
3,N3-C4-C5-O6 -170°; C4-C7-C8-N9 -75°; C7-C8-N9-C10 -60°; C8-N9-C10-C11 140°; C15-C16-O17-C18 5°; hydrogen bond N9-H···O6 2.23 Å,9.1
4,N3-C4-C5-O6 176°; C4-C7-C8-N9 -86°; C7-C8-N9-C10 -69°; C8-N9-C10-C11 -63°; C15-C16-O17-C18 6°,18.7
5,N3-C4-C5-O6 -177°; C4-C7-C8-N9 -66°; C7-C8-N9-C10 -58°; C8-N9-C10-C11 158°; C15-C16-O17-C18 15°; hydrogen bond N9-H···O6 2.15 Å,19.2

Cc1nc(C=O)c([N+](=O)[O-])c(S)c1S:

conformer,shape,ΔE (kJ/mol)
1,N3-C4-C5-O6 -170°; C4-C7-N8-O9 -110°; C7-C11-S12-H19 -27°; C11-C13-S14-H20 -17°,0.0
2,N3-C4-C5-O6 -168°; C4-C7-N8-O9 -112°; C7-C11-S12-H19 142°; C11-C13-S14-H20 -27°,6.1
3,N3-C4-C5-O6 15°; C4-C7-N8-O9 -125°; C7-C11-S12-H19 -27°; C11-C13-S14-H20 -18°,13.6

Cc1nc(C=O)ccc1/C(Cl)=N/c1nnsn1:

conformer,shape,ΔE (kJ/mol)
1,N3-C4-C5-O6 179°; C8-C9-C10-Cl11 32°; C10-N12-C13-N14 -85°,0.0
2,N3-C4-C5-O6 -180°; C8-C9-C10-Cl11 -127°; C10-N12-C13-N14 -77°,3.5
3,N3-C4-C5-O6 0°; C8-C9-C10-Cl11 -36°; C10-N12-C13-N14 -88°,17.6
4,N3-C4-C5-O6 1°; C8-C9-C10-Cl11 126°; C10-N12-C13-N14 -85°,21.2